Computed forces (±0.00018 hartree/bohr), one bond to hydrogen stretched or pressed. Atoms in the order of the SMILES, hydrogens last

molecule                     bond     relaxed length (bohr)  length (bohr)  force on H, away from its neighbour (hartree/bohr)  energy above the relaxed shape (hartree)
CN(C)/C=C\C(=O)Cc1ccc(F)cc1  C14–H28  2.041                  2.653          -0.0940                                             0.0387